Conformers (computed, gas phase, atoms numbered as in the SMILES, hydrogens last, from a machine-learned potential, ±0.1 kcal/mol)

O=S(=O)(N[C@@H]1CCCCNC1)[C@@H]1CC[C@@H]2OCCC[C@H]21

| conformer | shape | relative energy (kcal/mol) |
| --- | --- | --- |
| 1 | O1-S2-N4-C5 -137°; S2-N4-C5-C6 -145°; O1-S2-C12-C13 -174°; C14 on C15 equatorial; C12 on C20 equatorial; hydrogen bond N4-H···N10 2.24 Å | 0.00 |
| 2 | O1-S2-N4-C5 -1°; S2-N4-C5-C6 -67°; O1-S2-C12-C13 69°; C14 on C15 equatorial; C12 on C20 equatorial | 1.37 |
| 3 | O1-S2-N4-C5 -6°; S2-N4-C5-C6 -153°; O1-S2-C12-C13 54°; C14 on C15 equatorial; C12 on C20 equatorial | 2.61 |
| 4 | O1-S2-N4-C5 154°; S2-N4-C5-C6 -95°; O1-S2-C12-C13 50°; C14 on C15 equatorial; C12 on C20 equatorial | 3.56 |
| 5 | O1-S2-N4-C5 -19°; S2-N4-C5-C6 -147°; O1-S2-C12-C13 -60°; C14 on C15 equatorial; C12 on C20 equatorial | 4.23 |

O=S(=O)(N[C@@H]1CCCCNC1)[C@@H]1CC[C@H]2OCCC[C@H]12

| conformer | shape | relative energy (kcal/mol) |
| --- | --- | --- |
| 1 | O1-S2-N4-C5 -130°; S2-N4-C5-C6 -155°; O1-S2-C12-C13 -171°; C14 on C15 equatorial; C12 on C20 equatorial | 0.00 |
| 2 | O1-S2-N4-C5 -152°; S2-N4-C5-C6 -120°; O1-S2-C12-C13 74°; C14 on C15 equatorial; C12 on C20 equatorial; hydrogen bond N4-H···N10 2.12 Å | 1.06 |
| 3 | O1-S2-N4-C5 18°; S2-N4-C5-C6 -74°; O1-S2-C12-C13 -172°; C14 on C15 equatorial; C12 on C20 equatorial | 1.72 |
| 4 | O1-S2-N4-C5 -143°; S2-N4-C5-C6 -71°; O1-S2-C12-C13 73°; C14 on C15 equatorial; C12 on C20 equatorial | 3.86 |

O=S(=O)(N[C@@H]1CCCCNC1)[C@H]1CC[C@@H]2OCCC[C@@H]21

| conformer | shape | relative energy (kcal/mol) |
| --- | --- | --- |
| 1 | O1-S2-N4-C5 -137°; S2-N4-C5-C6 -157°; O1-S2-C12-C13 71°; C14 on C15 equatorial; C12 on C20 axial | 0.00 |
| 2 | O1-S2-N4-C5 2°; S2-N4-C5-C6 -144°; O1-S2-C12-C13 -61°; hydrogen bond N4-H···N10 2.22 Å | 0.70 |
| 3 | O1-S2-N4-C5 -22°; S2-N4-C5-C6 -140°; O1-S2-C12-C13 -179°; C14 on C15 equatorial; C12 on C20 axial | 1.44 |
| 4 | O1-S2-N4-C5 138°; S2-N4-C5-C6 -93°; O1-S2-C12-C13 54°; C14 on C15 equatorial; C12 on C20 axial | 1.46 |
| 5 | O1-S2-N4-C5 -3°; S2-N4-C5-C6 -145°; O1-S2-C12-C13 61°; C14 on C15 equatorial; C12 on C20 axial | 1.61 |

COC(=O)n1ccc(=O)cc1

| conformer | shape | relative energy (kcal/mol) |
| --- | --- | --- |
| 1 | C1-O2-C3-O4 0°; O2-C3-N5-C6 180° | 0.00 |
| 2 | C1-O2-C3-O4 0°; O2-C3-N5-C6 180° | 1.06 |